Bond strengths, calculated (gas phase, 298.15 K, ±0.5 kcal/mol):

Nc1ccc(C=C(O)CS)cc1

bond: radicals formed; bond dissociation enthalpy (kcal/mol)
- C-N: [NH2] + OC(=Cc1cc[c]cc1)CS; 104.2
- C-C: Nc1cc[c]cc1 + [CH]=C(O)CS; 120.6
- C-O: Nc1ccc(C=[C]CS)cc1 + [OH]; 109.2
- C-C: Nc1ccc(C=[C]O)cc1 + [CH2]S; 97.2
- C-S: [CH2]C(O)=Cc1ccc(N)cc1 + [SH]; 58.5
- N-H: [NH]c1ccc(C=C(O)CS)cc1 + [H]; 88.0
- C-H: Nc1[c]cc(C=C(O)CS)cc1 + [H]; 112.9
- C-H: Nc1c[c]c(C=C(O)CS)cc1 + [H]; 109.9
- C-H: Nc1ccc([C]=C(O)CS)cc1 + [H]; 105.5
- O-H: Nc1ccc(C=C([O])CS)cc1 + [H]; 74.8
- C-H: Nc1ccc(C=C(O)[CH]S)cc1 + [H]; 79.7
- S-H: Nc1ccc(C=C(O)C[S])cc1 + [H]; 87.6

NC(=O)C1=CCCC1CF

- C-N: [NH2] + O=[C]C1=CCCC1CF; 97.8
- C-C: N[C]=O + FCC1[C]=CCC1; 103.8
- C-C: NC(=O)C1=CCC[CH]1 + [CH2]F; 78.6
- C-F: [CH2]C1CCC=C1C(N)=O + [F]; 113.8
- N-H: [NH]C(=O)C1=CCCC1CF + [H]; 110.7
- C-H: NC(=O)C1=[C]CCC1CF + [H]; 112.4
- C-H: NC(=O)C1=C[CH]CC1CF + [H]; 82.2
- C-H: NC(=O)C1=CC[CH]C1CF + [H]; 97.7
- C-H: NC(=O)C1=CCC[C]1CF + [H]; 85.5
- C-H: NC(=O)C1=CCCC1[CH]F + [H]; 100.1

CCC=CCC(N)=O

- C-C: [CH3] + [CH2]C=CCC(N)=O; 75.1
- C-C: [CH2]C + [CH]=CCC(N)=O; 101.2
- C-C: [CH]=CCC + [CH2]C(N)=O; 98.5
- C-C: [CH2]C=CCC + N[C]=O; 73.1
- C-N: CCC=CC[C]=O + [NH2]; 99.0
- C-H: [CH2]CC=CCC(N)=O + [H]; 101.7
- C-H: C[CH]C=CCC(N)=O + [H]; 84.8
- C-H: CC[C]=CCC(N)=O + [H]; 108.5
- C-H: CCC=[C]CC(N)=O + [H]; 108.6
- C-H: CCC=C[CH]C(N)=O + [H]; 82.2
- N-H: CCC=CCC([NH])=O + [H]; 113.0

C=Cc1cc(S(=O)(=O)c2cccc(N)n2)ccc1C

- C-C: [CH]=C + Cc1[c]cc(S(=O)(=O)c2cccc(N)n2)cc1; 115.5
- C-S: C=Cc1c[c]ccc1C + Nc1cccc([S](=O)=O)n1; 83.8
- C-S: C=Cc1cc([S](=O)=O)ccc1C + Nc1ccc[c]n1; 76.4
- C-N: C=Cc1cc(S(=O)(=O)c2ccc[c]n2)ccc1C + [NH2]; 106.7
- C-C: C=Cc1[c]ccc(S(=O)(=O)c2cccc(N)n2)c1 + [CH3]; 102.7
- C-H: [CH]=Cc1cc(S(=O)(=O)c2cccc(N)n2)ccc1C + [H]; 111.5
- C-H: C=[C]c1cc(S(=O)(=O)c2cccc(N)n2)ccc1C + [H]; 102.0
- C-H: C=Cc1[c]c(S(=O)(=O)c2cccc(N)n2)ccc1C + [H]; 114.1
- C-H: C=Cc1cc(S(=O)(=O)c2[c]ccc(N)n2)ccc1C + [H]; 116.8
- C-H: C=Cc1cc(S(=O)(=O)c2c[c]cc(N)n2)ccc1C + [H]; 112.3
- C-H: C=Cc1cc(S(=O)(=O)c2cc[c]c(N)n2)ccc1C + [H]; 113.3
- N-H: C=Cc1cc(S(=O)(=O)c2cccc([NH])n2)ccc1C + [H]; 96.7
- C-H: C=Cc1cc(S(=O)(=O)c2cccc(N)n2)[c]cc1C + [H]; 114.8
- C-H: C=Cc1cc(S(=O)(=O)c2cccc(N)n2)c[c]c1C + [H]; 112.8
- C-H: [CH2]c1ccc(S(=O)(=O)c2cccc(N)n2)cc1C=C + [H]; 89.6

O=[N+]([O-])C=NO

- N-O: [N]=C[N+](=O)[O-] + [OH]; 64.5
- C-H: O=[N+]([O-])[C]=NO + [H]; 111.1
- O-H: [O]N=C[N+](=O)[O-] + [H]; 83.0
- C-N: O=[N+][O-] + [CH]=NO; 59.2

NCc1ccncc1C(N)=O

- C-N: [NH2] + [CH2]c1ccncc1C(N)=O; 76.8
- C-C: [CH2]N + NC(=O)c1[c]ccnc1; 95.6
- C-C: NCc1[c]cncc1 + N[C]=O; 102.0
- C-N: NCc1ccncc1[C]=O + [NH2]; 99.9
- N-H: [NH]Cc1ccncc1C(N)=O + [H]; 101.4
- C-H: N[CH]c1ccncc1C(N)=O + [H]; 80.4
- C-H: NCc1[c]cncc1C(N)=O + [H]; 112.8
- C-H: NCc1c[c]ncc1C(N)=O + [H]; 107.5
- C-H: NCc1ccn[c]c1C(N)=O + [H]; 106.1
- N-H: [NH]C(=O)c1cnccc1CN + [H]; 112.9